Heats of reaction (computed, isolated molecules, 298.15 K, ±0.03 eV)

reaction,type,reaction enthalpy (eV),Gibbs energy of reaction (eV),log10 K
CSC1=CCCC1 + Br (hydrogen bromide) = CSC1CCCC1Br,addition of hydrogen bromide to the C=C bond,-0.587,-0.123,2.1
CSC1=CCCC1C#N + Cl (hydrogen chloride) = CSC1(Cl)CCCC1C#N,addition of hydrogen chloride to the C=C bond,-0.529,-0.046,0.8
CSC1=CCCC1CO + [H][H] (hydrogen) = CSC1CCCC1CO,hydrogenation of the C=C bond,-1.018,-0.646,10.9
CSC1=CCCC1Cc1ccccc1 + ClCl (chlorine) = CSC1=CCCC1Cc1cccc(Cl)c1 + Cl (hydrogen chloride),chlorination of the aromatic ring,-1.295,-1.264,21.4
CSC1=CCCC1c1ccc(C(F)(F)F)cc1 + Cl (hydrogen chloride) = CSC1(Cl)CCCC1c1ccc(C(F)(F)F)cc1,addition of hydrogen chloride to the C=C bond,-0.443,0.047,-0.8
CSC1CCC=C1Oc1ccccc1 + ClCl (chlorine) = CSC1CCC=C1Oc1cccc(Cl)c1 + Cl (hydrogen chloride),chlorination of the aromatic ring,-1.262,-1.227,20.7
C[Si](C)(C)C1=CCCC1 + Cl (hydrogen chloride) = C[Si](C)(C)C1(Cl)CCCC1,addition of hydrogen chloride to the C=C bond,-0.555,-0.072,1.2
C[Si](C)(C)C1C=CCC1 + ClCl (chlorine) = C[Si](C)(C)C1C=CCC1Cl + Cl (hydrogen chloride),chlorination of a saturated carbon,-1.382,-1.354,22.9
C[Si](C)(C)C1CCC=C1C1CCC1 + [H][H] (hydrogen) = CCC(C)C1=CCCC1[Si](C)(C)C,opening of the four-membered ring with hydrogen,-1.498,-1.143,19.3
C[Si](C)(C)C1CCC=C1c1ccc([N+](=O)[O-])cc1 + ClCl (chlorine) = C[Si](C)(C)C1C(c2ccc([N+](=O)[O-])cc2)=CCC1Cl + Cl (hydrogen chloride),chlorination of a saturated carbon,-1.375,-1.348,22.8
Cc1ccc(C2=CCCC2CCO)cc1 + ClCl (chlorine) = Cc1ccc(C2=CCCC2C(Cl)CO)cc1 + Cl (hydrogen chloride),chlorination of a saturated carbon,-1.417,-1.370,23.2
Cc1ccc(C2CCC=C2C(F)(F)F)cc1 + BrBr (bromine) = Cc1ccc(C2CCC(Br)C2(Br)C(F)(F)F)cc1,addition of bromine to the C=C bond,-0.912,-0.373,6.3